Computed geometry (gas phase, Å, at the energy minimum)

16
C4H8O2S2
C -0.37 -1.10 -2.86
O 1.91 1.08 0.67
H 0.71 -1.26 1.57
H 0.34 -1.64 -3.48
C -0.67 1.08 0.48
H -1.52 1.61 0.88
C 0.68 -0.47 2.33
O 0.56 2.12 2.48
C -0.71 0.48 -0.72
H 1.56 -0.52 2.96
S 0.58 -0.38 -1.50
S 0.75 1.09 1.50
H -1.12 -1.79 -2.50
H -1.63 0.51 -1.28
H -0.83 -0.31 -3.46
H -0.23 -0.52 2.92

Structure: CS/C=C\S(C)(=O)=O

23
C11H8BrNO2
H 4.36 -2.31 -0.77
C 2.97 -1.25 0.43
C -2.29 2.12 -0.32
O 1.92 -1.43 -0.42
C -2.54 -0.55 0.52
C 1.16 0.82 -0.79
C 3.98 -2.34 0.25
H 0.25 2.72 -1.12
O 3.03 -0.34 1.21
H -2.19 3.14 -0.65
H -4.37 2.29 0.15
C -1.29 -0.07 0.07
H -2.62 -1.58 0.84
C 0.11 1.70 -0.79
C -3.50 1.65 0.12
H 4.79 -2.20 0.95
C -3.61 0.31 0.54
C 0.90 -0.50 -0.35
H 3.50 -3.30 0.39
Br -5.29 -0.31 1.15
H 2.15 1.10 -1.11
C -1.16 1.27 -0.36
N -0.24 -0.95 0.06

Structure: CC(=O)Oc1ccc2ccc(Br)cc2n1